Reaction energies, calculated (gas phase, 298.15 K, from a machine-learned potential, ±0.03 eV)

reaction	type	heat of reaction (eV)
NC(Br)C(=O)NCC(F)(F)F + N ⇌ NC(N)C(=O)NCC(F)(F)F + Br	exchange of bromine for amino	0.051
NC(Br)C(=O)NCC(F)(F)F + ClCl ⇌ NC(Cl)(Br)C(=O)NCC(F)(F)F + Cl	chlorination of a saturated carbon	-1.114
O=[N+]([O-])CF + 3 [H][H] ⇌ NCF + 2 O	reduction of the nitro group with hydrogen	-5.017
O=[N+]([O-])CF + ClCl ⇌ O=[N+]([O-])C(F)Cl + Cl	chlorination of a saturated carbon	-1.070